## Conformers (computed, gas phase, atoms numbered as in the SMILES, hydrogens last, machine-learned potential, ±0.4 kJ/mol)

### O=[N+]([O-])[C@H]1CCC[C@H]1c1ccccc1

| conformer | shape | energy above the lowest (kJ/mol) |
| --- | --- | --- |
| 1 | O1-N2-C4-C5 -42°; C7-C8-C9-C10 38° | 0.00 |
| 2 | O1-N2-C4-C5 170°; C7-C8-C9-C10 -156° | 5.27 |

### O=[N+]([O-])N[C@H]1CCC[C@H]1O

| conformer | shape | energy above the lowest (kJ/mol) |
| --- | --- | --- |
| 1 | O1-N2-N4-C5 156°; N2-N4-C5-C6 176°; C8-C9-O10-H20 -72° | 0.00 |
| 2 | O1-N2-N4-C5 26°; N2-N4-C5-C6 154°; C8-C9-O10-H20 166° | 1.71 |
| 3 | O1-N2-N4-C5 -26°; N2-N4-C5-C6 174°; C8-C9-O10-H20 176° | 6.87 |
| 4 | O1-N2-N4-C5 161°; N2-N4-C5-C6 97°; C8-C9-O10-H20 45° | 8.97 |
| 5 | O1-N2-N4-C5 -27°; N2-N4-C5-C6 -51°; C8-C9-O10-H20 57°; hydrogen bond O10-H···O1 2.06 Å | 11.41 |

### O[C@H]1CCC[C@@H]1C(F)(F)F

| conformer | shape | energy above the lowest (kJ/mol) |
| --- | --- | --- |
| 1 | H11-O1-C2-C3 174°; C5-C6-C7-F8 -174° | 0.00 |
| 2 | H11-O1-C2-C3 66°; C5-C6-C7-F8 -63° | 0.85 |
| 3 | H11-O1-C2-C3 176°; C5-C6-C7-F8 57° | 1.46 |
| 4 | H11-O1-C2-C3 72°; C5-C6-C7-F8 66° | 4.72 |
| 5 | H11-O1-C2-C3 -48°; C5-C6-C7-F8 177° | 6.56 |